Heats of reaction, calculated (isolated molecules, 298.15 K, from a machine-learned potential, ±2 kJ/mol)

{"reaction": "NCC(=O)F + C -> CC(=O)F + CN", "delta_h_kj_per_mol": 17}
{"reaction": "NCC(=O)F + C -> CCN + O=CF", "delta_h_kj_per_mol": 45}
{"reaction": "NCC(=O)F + ClCl -> NC(Cl)C(=O)F + Cl", "delta_h_kj_per_mol": -120}
{"reaction": "NCCC(=O)F + ClCl -> NCC(Cl)C(=O)F + Cl", "delta_h_kj_per_mol": -109}
{"reaction": "NCCC(=O)F + C -> CCCN + O=CF", "delta_h_kj_per_mol": 45}
{"reaction": "NCCC(=O)F + ClCl -> NC(Cl)CC(=O)F + Cl", "delta_h_kj_per_mol": -146}
{"reaction": "NCCC(=O)F + C -> CCC(=O)F + CN", "delta_h_kj_per_mol": 16}
{"reaction": "Nc1ccc(CC(=O)F)cc1 + O[N+](=O)[O-] -> Nc1ccc(CC(=O)F)c([N+](=O)[O-])c1 + O", "delta_h_kj_per_mol": -122}
{"reaction": "Nc1ccc(CC(=O)F)cc1 + O[N+](=O)[O-] -> Nc1ccc(CC(=O)F)cc1[N+](=O)[O-] + O", "delta_h_kj_per_mol": -132}
{"reaction": "Nc1ccc(CC(=O)F)cc1 + ClCl -> Nc1ccc(CC(=O)F)c(Cl)c1 + Cl", "delta_h_kj_per_mol": -127}
{"reaction": "Nc1ccc(CC(=O)F)cc1 + C -> CCc1ccc(N)cc1 + O=CF", "delta_h_kj_per_mol": 41}
{"reaction": "O=C(F)CBr + N -> NCC(=O)F + Br", "delta_h_kj_per_mol": -5}
{"reaction": "O=C(F)CBr + Cl -> O=C(F)CCl + Br", "delta_h_kj_per_mol": 12}
{"reaction": "O=C(F)CBr + C -> CCBr + O=CF", "delta_h_kj_per_mol": 15}
{"reaction": "O=C(F)CBr + C -> CBr + CC(=O)F", "delta_h_kj_per_mol": -13}
{"reaction": "O=C(F)CC1CO1 + O -> O=C(F)CC(O)CO", "delta_h_kj_per_mol": -106}
{"reaction": "O=C(F)CC1CO1 + ClCl -> O=C(F)CC1(Cl)CO1 + Cl", "delta_h_kj_per_mol": -125}
{"reaction": "O=C(F)CC1CO1 + ClCl -> O=C(F)C(Cl)C1CO1 + Cl", "delta_h_kj_per_mol": -98}
{"reaction": "O=C(F)CC1CO1 + C -> CCC1CO1 + O=CF", "delta_h_kj_per_mol": 38}
{"reaction": "O=C(F)CCF + ClCl -> O=C(F)C(Cl)CF + Cl", "delta_h_kj_per_mol": -94}
{"reaction": "O=C(F)CCF + C -> CCCF + O=CF", "delta_h_kj_per_mol": 37}
{"reaction": "O=C(F)CCF + ClCl -> O=C(F)CC(F)Cl + Cl", "delta_h_kj_per_mol": -123}
{"reaction": "O=C(F)CCF + C -> CC(=O)F + CCF", "delta_h_kj_per_mol": 1}
{"reaction": "O=C(F)COC(F)(F)F + ClCl -> O=C(F)C(Cl)OC(F)(F)F + Cl", "delta_h_kj_per_mol": -96}
{"reaction": "O=C(F)COC(F)(F)F + C -> CC(=O)F + COC(F)(F)F", "delta_h_kj_per_mol": -12}
{"reaction": "O=C(F)COC(F)(F)F + C -> CCOC(F)(F)F + O=CF", "delta_h_kj_per_mol": 10}
{"reaction": "O=C(F)COc1ccccc1 + O[N+](=O)[O-] -> O=C(F)COc1cccc([N+](=O)[O-])c1 + O", "delta_h_kj_per_mol": -126}
{"reaction": "O=C(F)COc1ccccc1 + C -> CC(=O)F + COc1ccccc1", "delta_h_kj_per_mol": -2}
{"reaction": "O=C(F)COc1ccccc1 + ClCl -> O=C(F)COc1ccc(Cl)cc1 + Cl", "delta_h_kj_per_mol": -120}
{"reaction": "O=C(F)COc1ccccc1 + C -> CCOc1ccccc1 + O=CF", "delta_h_kj_per_mol": 20}